**Conformers, calculated (gas phase, atoms numbered as in the SMILES, hydrogens last, machine-learned potential, ±0.4 kJ/mol)**

O=C(O)[C@H]1O[C@@H](/C=N/O)C[C@H]1OC(F)(F)F

{"conformer": "1", "shape": "O1-C2-O3-H17 173°; O1-C2-C4-O5 160°; O5-C6-C7-N8 3°; C7-N8-O9-H21 -178°; C10-C11-O12-C13 -101°; hydrogen bond O3-H···O5 2.18 Å; hydrogen bond O3-H···N8 1.94 Å", "relative_energy_kj_per_mol": 0.0}
{"conformer": "2", "shape": "O1-C2-O3-H17 -2°; O1-C2-C4-O5 -35°; O5-C6-C7-N8 -122°; C7-N8-O9-H21 -179°; C10-C11-O12-C13 -150°", "relative_energy_kj_per_mol": 4.7}
{"conformer": "3", "shape": "O1-C2-O3-H17 -3°; O1-C2-C4-O5 -38°; O5-C6-C7-N8 -122°; C7-N8-O9-H21 -179°; C10-C11-O12-C13 -93°", "relative_energy_kj_per_mol": 6.8}
{"conformer": "4", "shape": "O1-C2-O3-H17 0°; O1-C2-C4-O5 140°; O5-C6-C7-N8 -124°; C7-N8-O9-H21 -179°; C10-C11-O12-C13 -150°", "relative_energy_kj_per_mol": 10.7}

O=C(O)[C@H]1O[C@](F)(Cl)C[C@H]1Cl

{"conformer": "1", "shape": "O1-C2-O3-H12 -3°; O1-C2-C4-O5 -42°", "relative_energy_kj_per_mol": 0.0}
{"conformer": "2", "shape": "O1-C2-O3-H12 180°; O1-C2-C4-O5 171°; hydrogen bond O3-H···O5 2.01 Å", "relative_energy_kj_per_mol": 0.1}
{"conformer": "3", "shape": "O1-C2-O3-H12 0°; O1-C2-C4-O5 134°", "relative_energy_kj_per_mol": 2.1}
{"conformer": "4", "shape": "O1-C2-O3-H12 1°; O1-C2-C4-O5 171°", "relative_energy_kj_per_mol": 3.9}
{"conformer": "5", "shape": "O1-C2-O3-H12 -2°; O1-C2-C4-O5 -5°", "relative_energy_kj_per_mol": 4.4}

16
O=C(O)[C@H]1O[C@](F)(Cl)C[C@H]1Cl conformer 1, 0.0 kJ/mol
O 0.4827 -1.1456 -1.8226
C 0.7482 -0.0012 -1.5834
O 1.6609 0.7229 -2.2453
C 0.0999 0.8159 -0.4743
O -1.2969 0.5492 -0.4442
C -1.6174 -0.3036 0.5946
F -2.3823 -1.3014 0.1217
Cl -2.6164 0.5826 1.7927
C -0.3184 -0.7950 1.2062
C 0.5912 0.3828 0.9146
Cl 2.3153 -0.0106 0.9784
H 2.0678 0.1351 -2.8957
H 0.2481 1.8753 -0.6616
H 0.0034 -1.6677 0.6403
H -0.4111 -1.0310 2.2594
H 0.4250 1.1926 1.6192

16
O=C(O)[C@H]1O[C@](F)(Cl)C[C@H]1Cl conformer 2, 0.1 kJ/mol
O -2.0098 -0.9554 -2.1093
C -1.2314 -0.1174 -1.7576
O -1.2564 1.1401 -2.1941
C -0.1365 -0.4569 -0.7599
O 0.7977 0.6224 -0.6462
C 1.2690 0.7170 0.6521
F 0.9295 1.9331 1.1381
Cl 3.0415 0.6446 0.6569
C 0.6263 -0.4085 1.4543
C -0.6348 -0.7082 0.6598
Cl -1.9528 0.4073 1.0990
H -0.5371 1.6279 -1.7692
H 0.3788 -1.3474 -1.1257
H 0.4472 -0.1051 2.4801
H 1.2812 -1.2776 1.4351
H -1.0124 -1.7160 0.7867

16
O=C(O)[C@H]1O[C@](F)(Cl)C[C@H]1Cl conformer 3, 2.1 kJ/mol
O 2.4091 -1.5273 -0.9407
C 1.4557 -1.1632 -0.3119
O 1.3082 -1.3381 1.0100
C 0.2775 -0.4291 -0.9321
O -0.9589 -0.9763 -0.4790
C -1.6190 -0.1007 0.3578
F -2.0421 -0.7758 1.4412
Cl -3.0881 0.5168 -0.4654
C -0.6599 1.0228 0.7044
C 0.2046 1.0562 -0.5410
Cl 1.7862 1.8092 -0.2938
H 2.1012 -1.7943 1.3198
H 0.3497 -0.5701 -2.0065
H -0.0744 0.7049 1.5648
H -1.1658 1.9581 0.9121
H -0.2839 1.6069 -1.3398

16
O=C(O)[C@H]1O[C@](F)(Cl)C[C@H]1Cl conformer 4, 3.9 kJ/mol
O 2.6889 -0.7184 0.9664
C 1.5096 -0.9470 0.9996
O 0.8802 -1.5799 1.9864
C 0.6055 -0.5117 -0.1308
O -0.7103 -1.0339 -0.0184
C -1.6221 -0.1355 -0.5245
F -2.4978 0.1882 0.4545
Cl -2.5780 -0.9004 -1.8184
C -0.8539 1.0880 -1.0151
C 0.4433 1.0047 -0.2293
Cl 0.2825 1.7576 1.3781
H 1.5522 -1.7872 2.6494
H 1.0685 -0.8700 -1.0551
H -1.4184 1.9993 -0.8513
H -0.6404 0.9720 -2.0759
H 1.2903 1.4741 -0.7156

O=C(O)[C@H]1O[C@](F)(Cl)C[C@@H]1Cl

{"conformer": "1", "shape": "O1-C2-O3-H12 178°; O1-C2-C4-O5 -170°; hydrogen bond O3-H···O5 2.03 Å", "relative_energy_kj_per_mol": 0.0}
{"conformer": "2", "shape": "O1-C2-O3-H12 2°; O1-C2-C4-O5 -98°", "relative_energy_kj_per_mol": 1.9}
{"conformer": "3", "shape": "O1-C2-O3-H12 2°; O1-C2-C4-O5 -115°", "relative_energy_kj_per_mol": 2.7}
{"conformer": "4", "shape": "O1-C2-O3-H12 -1°; O1-C2-C4-O5 -30°", "relative_energy_kj_per_mol": 3.4}
{"conformer": "5", "shape": "O1-C2-O3-H12 -177°; O1-C2-C4-O5 -2°", "relative_energy_kj_per_mol": 20.5}

16
O=C(O)[C@H]1O[C@](F)(Cl)C[C@@H]1Cl conformer 1, 0.0 kJ/mol
O 0.4063 1.0253 -2.5592
C 0.2518 1.2814 -1.3995
O -0.4698 2.3181 -0.9729
C 0.9027 0.4318 -0.3034
O 0.3998 0.7775 0.9905
C -0.6153 -0.0938 1.3601
F -1.7691 0.6227 1.4656
Cl -0.2737 -0.7427 2.9665
C -0.7400 -1.1529 0.2675
C 0.5727 -1.0417 -0.4884
Cl 1.8368 -2.0605 0.2458
H -0.4816 2.3066 -0.0048
H 1.9721 0.6264 -0.3114
H -0.9378 -2.1415 0.6635
H -1.5604 -0.8482 -0.3836
H 0.5055 -1.3086 -1.5364

16
O=C(O)[C@H]1O[C@](F)(Cl)C[C@@H]1Cl conformer 2, 1.9 kJ/mol
O 1.4667 1.3128 -1.6369
C 1.6877 0.3869 -0.9066
O 2.9117 -0.0644 -0.6074
C 0.6205 -0.4144 -0.1796
O 0.5239 0.1079 1.1580
C -0.7914 0.4125 1.4447
F -0.9753 1.7573 1.3102
Cl -1.1285 0.0104 3.1277
C -1.6567 -0.3248 0.4430
C -0.7663 -0.2474 -0.7842
Cl -1.1057 -1.4923 -1.9970
H 3.5433 0.5145 -1.0541
H 0.9116 -1.4625 -0.1219
H -2.6266 0.1457 0.3240
H -1.7774 -1.3578 0.7615
H -0.8374 0.7155 -1.2813

16
O=C(O)[C@H]1O[C@](F)(Cl)C[C@@H]1Cl conformer 3, 2.7 kJ/mol
O -1.3826 0.3470 -1.8087
C -0.1869 0.4012 -1.6897
O 0.6112 1.1601 -2.4449
C 0.6195 -0.3800 -0.6572
O 1.2411 0.5257 0.2541
C 0.3992 0.7569 1.3238
F -0.1014 2.0203 1.2292
Cl 1.3510 0.7003 2.8137
C -0.7384 -0.2649 1.2683
C -0.2814 -1.2495 0.2053
Cl 0.6700 -2.5816 0.9128
H 0.0442 1.6583 -3.0480
H 1.4119 -0.9321 -1.1556
H -0.9290 -0.7251 2.2302
H -1.6304 0.2530 0.9204
H -1.0981 -1.6896 -0.3537

16
O=C(O)[C@H]1O[C@](F)(Cl)C[C@@H]1Cl conformer 4, 3.4 kJ/mol
O 2.2012 0.6407 -0.0973
C 1.6360 -0.2716 -0.6289
O 2.0425 -0.8583 -1.7684
C 0.3258 -0.8861 -0.1588
O 0.1958 -0.7714 1.2448
C -0.5887 0.3109 1.5884
F 0.1265 1.1531 2.3656
Cl -1.9527 -0.2475 2.5875
C -1.0258 0.9928 0.2965
C -0.8405 -0.0892 -0.7528
Cl -2.2842 -1.1202 -0.9127
H 2.8437 -0.3992 -2.0515
H 0.2923 -1.9372 -0.4287
H -2.0332 1.3876 0.3460
H -0.3149 1.7984 0.1135
H -0.6240 0.2973 -1.7433

O=C(O)[C@H]1O[C@@](F)(Cl)C[C@@H]1Cl

{"conformer": "1", "shape": "O1-C2-O3-H12 178°; O1-C2-C4-O5 -172°; hydrogen bond O3-H···O5 2.01 Å", "relative_energy_kj_per_mol": 0.0}
{"conformer": "2", "shape": "O1-C2-O3-H12 0°; O1-C2-C4-O5 -29°", "relative_energy_kj_per_mol": 3.4}
{"conformer": "3", "shape": "O1-C2-O3-H12 -2°; O1-C2-C4-O5 155°", "relative_energy_kj_per_mol": 5.1}
{"conformer": "4", "shape": "O1-C2-O3-H12 176°; O1-C2-C4-O5 -171°; hydrogen bond O3-H···O5 2.02 Å", "relative_energy_kj_per_mol": 5.6}
{"conformer": "5", "shape": "O1-C2-O3-H12 0°; O1-C2-C4-O5 -8°", "relative_energy_kj_per_mol": 8.2}

16
O=C(O)[C@H]1O[C@@](F)(Cl)C[C@@H]1Cl conformer 1, 0.0 kJ/mol
O -0.6661 1.4299 -2.3234
C -1.0027 0.5971 -1.5315
O -1.6539 -0.5146 -1.8753
C -0.7140 0.7620 -0.0365
O -1.0424 -0.4357 0.6778
C 0.1087 -1.1324 1.0128
F 0.2221 -1.1530 2.3578
Cl -0.0612 -2.8216 0.4868
C 1.2844 -0.4187 0.3605
C 0.7703 1.0040 0.2040
Cl 1.0257 1.9663 1.6809
H -1.7972 -1.0447 -1.0774
H -1.3356 1.5687 0.3440
H 2.1821 -0.5059 0.9624
H 1.4590 -0.8487 -0.6247
H 1.2206 1.5474 -0.6184

16
O=C(O)[C@H]1O[C@@](F)(Cl)C[C@@H]1Cl conformer 2, 3.4 kJ/mol
O 0.6530 -0.1549 2.1971
C 0.0528 -0.9286 1.5079
O 0.0298 -2.2593 1.7006
C -0.7316 -0.5635 0.2568
O -1.2115 0.7648 0.3549
C -0.4528 1.6255 -0.4110
F -1.2236 2.0874 -1.4297
Cl 0.0147 3.0395 0.5452
C 0.7365 0.8399 -0.9418
C 0.2127 -0.5879 -0.9501
Cl -0.6824 -0.9667 -2.4423
H 0.5791 -2.4410 2.4740
H -1.5743 -1.2384 0.1378
H 1.0512 1.2005 -1.9148
H 1.5539 0.9191 -0.2282
H 0.9925 -1.3365 -0.8564

16
O=C(O)[C@H]1O[C@@](F)(Cl)C[C@@H]1Cl conformer 3, 5.1 kJ/mol
O 2.4563 -1.3732 -0.8012
C 1.5444 -1.0677 -0.0824
O 1.6629 -0.8204 1.2280
C 0.1305 -0.8566 -0.6020
O -0.8494 -1.0614 0.4052
C -1.4111 0.1313 0.8047
F -2.7037 0.1643 0.3904
Cl -1.4507 0.2170 2.5745
C -0.6076 1.2552 0.1690
C -0.0388 0.5923 -1.0757
Cl -1.1679 0.6761 -2.4504
H 2.5916 -0.9623 1.4548
H -0.0304 -1.5693 -1.4051
H -1.2273 2.1215 -0.0343
H 0.2056 1.5262 0.8390
H 0.8956 1.0270 -1.4144

16
O=C(O)[C@H]1O[C@@](F)(Cl)C[C@@H]1Cl conformer 4, 5.6 kJ/mol
O 2.8676 -0.0011 0.1729
C 1.8568 -0.1128 0.8038
O 1.7554 0.2315 2.0888
C 0.5990 -0.7021 0.1735
O -0.5399 -0.5394 1.0341
C -1.4287 0.3440 0.4485
F -2.6551 0.0443 0.8910
Cl -1.0672 2.0248 0.9701
C -1.2604 0.1866 -1.0458
C 0.2412 -0.0252 -1.1627
Cl 0.6787 -1.0185 -2.5621
H 0.8355 0.1125 2.3641
H 0.7600 -1.7701 0.0387
H -1.7920 -0.7194 -1.3344
H -1.6313 1.0346 -1.6100
H 0.7804 0.9103 -1.2705